Heats of reaction (calculated, isolated molecules, 298.15 K, from a machine-learned potential, ±2 kJ/mol)

reaction,type,ΔH (kJ/mol)
COC=CCC(N)=O + Cl (hydrogen chloride) ⇌ COC(Cl)CCC(N)=O,addition of hydrogen chloride to the C=C bond,-72
COC=CCC(N)=O + [H][H] (hydrogen) ⇌ COCCCC(N)=O,hydrogenation of the C=C bond,-110